Bonds broken and formed, computed (isolated molecules, 298.15 K, bond dissociation enthalpies in kJ/mol, machine-learned potential, ±2 kJ/mol):

C[Si](C)(C)C1=CCCS1(=O)=O + Cl → C[Si](C)(C)C1=CC(Cl)CS1(=O)=O + [H][H]: ΔH 69.4 kJ/mol
  broken: C-H in C[Si](C)(C)C1=CCCS1(=O)=O 355.9, Cl-H in Cl 431.1
  formed: C-Cl in C[Si](C)(C)C1=CC(Cl)CS1(=O)=O 282.2, H-H in [H][H] 435.4

O=S1(=O)CCC=C1C1CCC1 + ClCl → O=S1(=O)CCC=C1C1(Cl)CCC1 + Cl: ΔH -121.0 kJ/mol
  broken: C-H in O=S1(=O)CCC=C1C1CCC1 358.9, Cl-Cl in ClCl 242.0
  formed: C-Cl in O=S1(=O)CCC=C1C1(Cl)CCC1 290.8, H-Cl in Cl 431.1